# Reaction thermochemistry, calculated (gas phase, 298.15 K, ±0.6 kcal/mol)

reaction	ΔH (kcal/mol)
CC(O)c1cccs1 + ClCl → CC(O)(Cl)c1cccs1 + Cl	-33.8
C=CC(=O)OC[SiH3] + C → C=CC + O=COC[SiH3]	9.3
Clc1ccon1 + O[N+](=O)[O-] → O=[N+]([O-])c1conc1Cl + O	-20.1
C=C=CC(=C)C + Cl → C=C=CC(C)CCl	-9.1